Electron affinities of radicals (computed, isolated molecules, 298.15 K, ±1.9 kJ/mol)

radical: anion; electron affinity (kJ/mol)
[NH]CC1CCC1=O: [NH-]CC1CCC1=O; 117
NC1CN([S])CCO1: NC1CN([S-])CCO1; 145
[NH]C1CN(S)CCO1: [NH-]C1CN(S)CCO1; 149
NC[C]1CCC1=O: NC[C-]1CCC1=O; 176
NCC1C[CH]C1=O: NCC1C[CH-]C1=O; 190
C#CC(C)(C)[CH]C(=O)O: C#CC(C)(C)[CH-]C(=O)O; 193
[CH2]C(=O)CC(=O)SC: [CH2-]C(=O)CC(=O)SC; 214
C=NOC(=O)[CH]C(F)F: C=NOC(=O)[CH-]C(F)F; 265
CSC(=O)[CH]C(C)=O: CSC(=O)[CH-]C(C)=O; 278
C#CC(C)(C)CC([O])=O: C#CC(C)(C)CC(=O)[O-]; 346
[C]#CC(C)(C)CC(=O)O: [C-]#CC(C)(C)CC(=O)O; 362